**Acidities of C#CC1CCCC(CO)N1, computed (isolated molecules, 298.15 K, ±0.5 kcal/mol)**

ion formed: atom; deprotonation enthalpy (kcal/mol)
C#CC1CCCC(C[O-])N1: O; 369.9
C#CC1CCCC(CO)[N-]1: N; 373.3
[C-]#CC1CCCC(CO)N1: C; 374.2